**Conformers (computed, isolated molecules, atoms numbered as in the SMILES, hydrogens last, ±0.4 kJ/mol)**

NC(=O)c1cnc(/C=C\B(O)O)cn1

conformer: shape | relative energy (kJ/mol)
- 1: H15-N1-C2-O3 -179°; N1-C2-C4-C5 179°; N6-C7-C8-C9 0°; C8-C9-B10-O11 96°; C9-B10-O11-H20 -11° | 0.00
- 2: H15-N1-C2-O3 2°; N1-C2-C4-C5 179°; N6-C7-C8-C9 146°; C8-C9-B10-O11 -42°; C9-B10-O11-H20 0° | 2.76
- 3: H15-N1-C2-O3 -179°; N1-C2-C4-C5 179°; N6-C7-C8-C9 0°; C8-C9-B10-O11 95°; C9-B10-O11-H20 177° | 5.39
- 4: H15-N1-C2-O3 0°; N1-C2-C4-C5 -178°; N6-C7-C8-C9 -140°; C8-C9-B10-O11 -173°; C9-B10-O11-H20 -178° | 14.95

CC(C)(C)CCCCBr

- 1: C1-C2-C5-C6 -61°; C2-C5-C6-C7 -178°; C5-C6-C7-C8 180°; C6-C7-C8-Br9 67° | 0.00
- 2: C1-C2-C5-C6 61°; C2-C5-C6-C7 176°; C5-C6-C7-C8 58°; C6-C7-C8-Br9 59° | 0.47
- 3: C1-C2-C5-C6 -61°; C2-C5-C6-C7 -180°; C5-C6-C7-C8 180°; C6-C7-C8-Br9 -180° | 0.58
- 4: C1-C2-C5-C6 60°; C2-C5-C6-C7 174°; C5-C6-C7-C8 66°; C6-C7-C8-Br9 176° | 3.30
- 5: C1-C2-C5-C6 67°; C2-C5-C6-C7 98°; C5-C6-C7-C8 -179°; C6-C7-C8-Br9 67° | 6.83

O=C(Nc1cccnc1)C1CCC1

- 1: O1-C2-N3-C4 -1°; C2-N3-C4-C5 3°; O1-C2-C10-C11 -41° | 0.00
- 2: O1-C2-N3-C4 -1°; C2-N3-C4-C5 -2°; O1-C2-C10-C11 -12° | 2.41
- 3: O1-C2-N3-C4 3°; C2-N3-C4-C5 -4°; O1-C2-C10-C11 16° | 3.17
- 4: O1-C2-N3-C4 0°; C2-N3-C4-C5 -180°; O1-C2-C10-C11 -51° | 5.85
- 5: O1-C2-N3-C4 0°; C2-N3-C4-C5 1°; O1-C2-C10-C11 126° | 8.02

C=CCOCC(=O)O

- 1: C1-C2-C3-O4 -123°; C2-C3-O4-C5 69°; C3-O4-C5-C6 178°; O4-C5-C6-O7 180°; C5-C6-O8-H16 0°; hydrogen bond O8-H···O4 1.91 Å | 0.00
- 2: C1-C2-C3-O4 -122°; C2-C3-O4-C5 -177°; C3-O4-C5-C6 -177°; O4-C5-C6-O7 -178°; C5-C6-O8-H16 0°; hydrogen bond O8-H···O4 1.92 Å | 1.73
- 3: C1-C2-C3-O4 0°; C2-C3-O4-C5 176°; C3-O4-C5-C6 75°; O4-C5-C6-O7 -2°; C5-C6-O8-H16 -180° | 1.77
- 4: C1-C2-C3-O4 8°; C2-C3-O4-C5 81°; C3-O4-C5-C6 78°; O4-C5-C6-O7 -7°; C5-C6-O8-H16 179° | 1.88
- 5: C1-C2-C3-O4 -124°; C2-C3-O4-C5 -172°; C3-O4-C5-C6 -74°; O4-C5-C6-O7 4°; C5-C6-O8-H16 180° | 2.19

C#C[C@H](O)C(=O)OCc1ccccc1

- 1: C2-C3-O4-H17 -96°; C2-C3-C5-O6 105°; C3-C5-O7-C8 173°; C5-O7-C8-C9 -83°; O7-C8-C9-C10 -80°; hydrogen bond O4-H···O6 2.12 Å | 0.00
- 2: C2-C3-O4-H17 -98°; C2-C3-C5-O6 108°; C3-C5-O7-C8 172°; C5-O7-C8-C9 -79°; O7-C8-C9-C10 -72°; hydrogen bond O4-H···O6 2.11 Å | 0.11
- 3: C2-C3-O4-H17 -100°; C2-C3-C5-O6 109°; C3-C5-O7-C8 179°; C5-O7-C8-C9 89°; O7-C8-C9-C10 -92°; hydrogen bond O4-H···O6 2.10 Å | 0.76
- 4: C2-C3-O4-H17 -107°; C2-C3-C5-O6 114°; C3-C5-O7-C8 -180°; C5-O7-C8-C9 88°; O7-C8-C9-C10 -94°; hydrogen bond O4-H···O6 2.06 Å | 0.84
- 5: C2-C3-O4-H17 -98°; C2-C3-C5-O6 107°; C3-C5-O7-C8 176°; C5-O7-C8-C9 -178°; O7-C8-C9-C10 -97°; hydrogen bond O4-H···O6 2.11 Å | 2.92

CC(=O)Nc1nsnc1OC(F)(F)F

- 1: C1-C2-N4-C5 1°; C2-N4-C5-N6 0°; N8-C9-O10-C11 1°; C9-O10-C11-F12 180° | 0.00
- 2: C1-C2-N4-C5 175°; C2-N4-C5-N6 -125°; N8-C9-O10-C11 8°; C9-O10-C11-F12 -65° | 8.14
- 3: C1-C2-N4-C5 176°; C2-N4-C5-N6 -2°; N8-C9-O10-C11 1°; C9-O10-C11-F12 -62° | 11.86
- 4: C1-C2-N4-C5 -10°; C2-N4-C5-N6 -121°; N8-C9-O10-C11 -6°; C9-O10-C11-F12 -178° | 13.93